# Isomers, calculated (gas phase, 298.15 K, ±0.2 kcal/mol)

## C6H9NO4

isomer	ΔH relative to the lowest isomer listed (kcal/mol)
CC(=O)C/C(=N/O)OC(C)=O	0.0
CC(=O)C/C(=N\O)OC(C)=O	1.1

## C15H27NO3

isomer	ΔH relative to the lowest isomer listed (kcal/mol)
COC(=O)NC[C@]1(O)C[C@@H]2CCC[C@@H](C)CC[C@H]2C1	0.0
COC(=O)NC[C@]1(O)C[C@H]2CCC[C@H](C)CC[C@@H]2C1	0.7
COC(=O)NC[C@]1(O)C[C@H]2CCC[C@@H](C)CC[C@@H]2C1	0.9
COC(=O)NC[C@]1(O)C[C@@H]2CCC[C@H](C)CC[C@@H]2C1	1.5